# Conformers, calculated (gas phase, atoms numbered as in the SMILES, hydrogens last, ±0.1 kcal/mol)

## CS[C@@H](C)CNC(C)=O

conformer: shape | relative energy (kcal/mol)
- 1: C1-S2-C3-C4 166°; S2-C3-C5-N6 -61°; C3-C5-N6-C7 -103°; C5-N6-C7-C8 173° | 0.00
- 2: C1-S2-C3-C4 168°; S2-C3-C5-N6 -61°; C3-C5-N6-C7 -105°; C5-N6-C7-C8 176° | 0.01
- 3: C1-S2-C3-C4 75°; S2-C3-C5-N6 66°; C3-C5-N6-C7 79°; C5-N6-C7-C8 -172° | 0.42
- 4: C1-S2-C3-C4 -53°; S2-C3-C5-N6 60°; C3-C5-N6-C7 84°; C5-N6-C7-C8 -170° | 0.46
- 5: C1-S2-C3-C4 164°; S2-C3-C5-N6 171°; C3-C5-N6-C7 -79°; C5-N6-C7-C8 178° | 0.55

## CS[C@@H](C)COC(C)=O

- 1: C1-S2-C3-C4 162°; S2-C3-C5-O6 175°; C3-C5-O6-C7 -83°; C5-O6-C7-C8 -179° | 0.00
- 2: C1-S2-C3-C4 171°; S2-C3-C5-O6 -62°; C3-C5-O6-C7 106°; C5-O6-C7-C8 -172° | 0.12
- 3: C1-S2-C3-C4 -59°; S2-C3-C5-O6 58°; C3-C5-O6-C7 -105°; C5-O6-C7-C8 171° | 0.30
- 4: C1-S2-C3-C4 165°; S2-C3-C5-O6 175°; C3-C5-O6-C7 -179°; C5-O6-C7-C8 -179° | 0.86
- 5: C1-S2-C3-C4 162°; S2-C3-C5-O6 64°; C3-C5-O6-C7 80°; C5-O6-C7-C8 -179° | 1.04

## CSC[C@@H](C)Br

- 1: C1-S2-C3-C4 76°; S2-C3-C4-C5 67° | 0.00
- 2: C1-S2-C3-C4 170°; S2-C3-C4-C5 65° | 1.02
- 3: C1-S2-C3-C4 97°; S2-C3-C4-C5 170° | 1.59
- 4: C1-S2-C3-C4 -70°; S2-C3-C4-C5 174° | 1.74
- 5: C1-S2-C3-C4 95°; S2-C3-C4-C5 -55° | 2.30

## CSC[C@@H](C)C#N

- 1: C1-S2-C3-C4 73°; S2-C3-C4-C5 64° | 0.00
- 2: C1-S2-C3-C4 90°; S2-C3-C4-C5 174° | 0.05
- 3: C1-S2-C3-C4 -91°; S2-C3-C4-C5 -61° | 0.08
- 4: C1-S2-C3-C4 179°; S2-C3-C4-C5 65° | 0.74
- 5: C1-S2-C3-C4 -74°; S2-C3-C4-C5 175° | 0.83

## CSC[C@@H](C)Cc1ccccc1

- 1: C1-S2-C3-C4 -171°; S2-C3-C4-C5 -62°; C3-C4-C6-C7 57°; C4-C6-C7-C8 78° | 0.00
- 2: C1-S2-C3-C4 -70°; S2-C3-C4-C5 174°; C3-C4-C6-C7 -62°; C4-C6-C7-C8 -89° | 0.04
- 3: C1-S2-C3-C4 -69°; S2-C3-C4-C5 173°; C3-C4-C6-C7 173°; C4-C6-C7-C8 105° | 0.05
- 4: C1-S2-C3-C4 174°; S2-C3-C4-C5 172°; C3-C4-C6-C7 -60°; C4-C6-C7-C8 -90° | 0.16
- 5: C1-S2-C3-C4 66°; S2-C3-C4-C5 61°; C3-C4-C6-C7 172°; C4-C6-C7-C8 104° | 0.41

## CSC[C@@H](C)O

- 1: C1-S2-C3-C4 -73°; S2-C3-C4-C5 -175°; C3-C4-O6-H16 46° | 0.00
- 2: C1-S2-C3-C4 100°; S2-C3-C4-C5 -172°; C3-C4-O6-H16 59° | 1.17
- 3: C1-S2-C3-C4 155°; S2-C3-C4-C5 176°; C3-C4-O6-H16 48° | 1.36
- 4: C1-S2-C3-C4 -100°; S2-C3-C4-C5 -71°; C3-C4-O6-H16 -62° | 1.71
- 5: C1-S2-C3-C4 95°; S2-C3-C4-C5 -67°; C3-C4-O6-H16 -58° | 1.81